## Electron affinities of radicals (computed, gas phase, 298.15 K, machine-learned potential, ±0.5 kcal/mol)

| radical | anion | electron affinity (kcal/mol) |
| --- | --- | --- |
| [CH2]S(=O)(=O)C[N+](=O)[O-] | [CH2-]S(=O)(=O)C[N+](=O)[O-] | 68.5 |
| [NH]c1ccc(C[N+](=O)[O-])cc1 | [NH-]c1ccc(C[N+](=O)[O-])cc1 | 50.1 |
| [O]B(O)C[N+](=O)[O-] | O=[N+]([O-])CB([O-])O | 87.7 |